Isomers (calculated, gas phase, 298.15 K)

C14H19NO5S (±0.3 kcal/mol):

isomer: ΔH relative to the lowest isomer listed (kcal/mol)
- CO[C@H]1CC[C@@]2(COc3cc(C)ccc3S(N)(=O)=O)O[C@@H]12: 4.8
- CO[C@H]1CC[C@]2(COc3cc(C)ccc3S(N)(=O)=O)O[C@H]12: 0.0

C11H9NO (±0.2 kcal/mol):

- N#CC/C=C\c1cccc(C=O)c1: 2.3
- N#CC/C=C/c1cccc(C=O)c1: 0.0

C8H12O2S (±0.2 kcal/mol):

- C=C(C)[C@H]1C(=O)OC[C@@H]1SC: 0.0
- C=C(C)[C@H]1C(=O)OC[C@H]1SC: 1.5

C16H26BrF3N2OS (±0.3 kcal/mol):

- CS[C@H](C)N1C[C@H]([C@@](N)(O)[C@H]2CC[C@@]3(Br)CCC[C@@H]23)[C@@H]1C(F)(F)F: 8.0
- CS[C@H](C)N1C[C@@H]([C@](N)(O)[C@H]2CC[C@@]3(Br)CCC[C@@H]23)[C@@H]1C(F)(F)F: 0.0
- CS[C@H](C)N1C[C@@H]([C@](N)(O)[C@@H]2CC[C@]3(Br)CCC[C@@H]23)[C@@H]1C(F)(F)F: 4.0
- CS[C@H](C)N1C[C@H]([C@](N)(O)[C@@H]2CC[C@]3(Br)CCC[C@@H]23)[C@@H]1C(F)(F)F: 10.0

C7H9N (±0.18 kcal/mol):

- C#C[C@H]1CN[C@H]2C[C@@H]12: 0.0
- C#C[C@H]1CN[C@@H]2C[C@H]12: 2.1

C6H10ClNO (±0.19 kcal/mol):

- O=C[C@H]1CC[C@@H](Cl)CN1: 0.5
- O=C[C@H]1CC[C@H](Cl)CN1: 0.0

C8H10N2 (±0.2 kcal/mol):

- N[C@H]1N[C@H]1c1ccccc1: 0.0
- N[C@H]1N[C@@H]1c1ccccc1: 0.2

C5H9F3O (±0.4 kcal/mol):

- CC(C)(O)CC(F)(F)F: 0.0
- CC(C)(CO)C(F)(F)F: 3.6
- CCCCOC(F)(F)F: 5.9
- C[C@H](O)CCC(F)(F)F: 1.7